# Bond dissociation enthalpy by substituent (computed, isolated molecules, 298.15 K, machine-learned potential, ±0.5 kcal/mol)

substituent	molecule	product	bond dissociation enthalpy (kcal/mol)
mercapto	Fc1ccc(CBS)cc1	[CH2]c1ccc(F)cc1 + [BH]S	88.8
cyclopropyl	Fc1ccc(CBC2CC2)cc1	[CH2]c1ccc(F)cc1 + [BH]C1CC1	90.7
2-thienyl	Fc1ccc(CBc2cccs2)cc1	[CH2]c1ccc(F)cc1 + [BH]c1cccs1	91.8
4-chlorophenyl	Fc1ccc(CBc2ccc(Cl)cc2)cc1	[CH2]c1ccc(F)cc1 + [BH]c1ccc(Cl)cc1	91.9
H	BCc1ccc(F)cc1	[BH2] + [CH2]c1ccc(F)cc1	91.9